Computed reaction thermochemistry (isolated molecules, 298.15 K, from a machine-learned potential, ±2 kJ/mol)

| reaction | type | ΔH (kJ/mol) | ΔG (kJ/mol) |
| --- | --- | --- | --- |
| NCOC(=O)C(O)CO + ClCl (chlorine) = NCOC(=O)C(O)(Cl)CO + Cl (hydrogen chloride) | chlorination of a saturated carbon | -120.8 | -117.9 |
| NCOC(=O)C(O)CO = C=C(O)C(=O)OCN + O (water) | loss of water | 14.0 | -30.5 |
| O=C(OCBr)C(O)F + C (methane) = CC(=O)OCBr + OCF | exchange of groups with methane | 11.5 | -1.5 |
| O=C(OCBr)C(O)F + N (ammonia) = NCOC(=O)C(O)F + Br (hydrogen bromide) | exchange of bromine for amino | -18.0 | -16.0 |
| O=C(OCBr)C(O)S = O=C(S)C(=O)OCBr + [H][H] (hydrogen) | loss of hydrogen from the alcohol | 65.7 | 30.6 |
| O=C(OCBr)C(O)S + O (water) = O=C(O)C(O)S + OCBr | hydrolysis of the C(=O)-O bond | 1.7 | -4.5 |
| O=C(OCCO)C(O)O + C (methane) = CC(=O)OCCO + OCO | exchange of groups with methane | 10.7 | 2.8 |
| O=C(OCCO)C(O)O + C (methane) = CCOC(=O)C(O)O + CO (methanol) | exchange of groups with methane | 25.3 | 16.0 |
| O=C(OCCl)C(O)O + O (water) = O=C(O)C(O)O + OCCl | hydrolysis of the C(=O)-O bond | 1.4 | -4.5 |
| O=C(OCCl)C(O)O + C (methane) = CC(O)O + O=COCCl | exchange of groups with methane | 18.9 | 10.0 |
| O=C(OCCl)C(O)S + O (water) = O=C(OCO)C(O)S + Cl (hydrogen chloride) | exchange of chlorine for hydroxyl | -12.9 | -8.9 |
| O=C(OCCl)C(O)S + ClCl (chlorine) = O=C(OC(Cl)Cl)C(O)S + Cl (hydrogen chloride) | chlorination of a saturated carbon | -103.9 | -100.7 |